Calculated heats of reaction (isolated molecules, 298.15 K, from a machine-learned potential, ±0.7 kcal/mol)

reaction                                                            type                                           ΔH (kcal/mol)
C=CN(C)CC#N + C -> C#N + C=CN(C)CC                                  exchange of groups with methane                6.9
C=CN(C)CC#N + BrBr -> CN(CC#N)C(Br)CBr                              addition of bromine to the C=C bond            -27.9
C=CN(C)CC#N + C=CC=C -> CN(CC#N)C1CC=CCC1                           Diels-Alder reaction with 1,3-butadiene        -35.1
C=CN(C)CC#N + Cl -> CN(CC#N)CCCl                                    addition of hydrogen chloride to the C=C bond  -9.7
COC(=O)COC(=O)C(N)N(C)C + C -> CN(C)CN + COC(=O)COC(C)=O            exchange of groups with methane                3.7
COC(=O)COC(=O)C(N)N(C)C + O -> CN(C)C(N)C(=O)OCC(=O)O + CO          hydrolysis of the C(=O)-O bond                 5.3
COC(=O)COC(=O)C(N)N(C)C + ClCl -> COC(=O)COC(=O)C(N)(Cl)N(C)C + Cl  chlorination of a saturated carbon             -29.4
COC(=O)COC(=O)C(N)N(C)C + O -> CN(C)C(N)C(=O)O + COC(=O)CO          hydrolysis of the C(=O)-O bond                 2.6